## Conformers of C[C@@]1([N+](=O)[O-])C[C@H](O)[C@](Cl)(C(F)(F)F)C1 (computed, isolated molecules, atoms numbered as in the SMILES, hydrogens last, ±0.4 kJ/mol)

conformer: shape | relative energy (kJ/mol)
1: C1-C2-N3-O4 177°; C6-C7-O8-H22 -36°; C7-C9-C11-F12 172°; hydrogen bond O8-H···O4 1.96 Å | 0.00
2: C1-C2-N3-O4 89°; C6-C7-O8-H22 172°; C7-C9-C11-F12 -56° | 15.73
3: C1-C2-N3-O4 90°; C6-C7-O8-H22 -51°; C7-C9-C11-F12 -169° | 18.53